# Conformers of CC(=O)/C(C)=C/C(C)(C)C, computed (gas phase, atoms numbered as in the SMILES, hydrogens last, from a machine-learned potential, ±0.4 kJ/mol)

conformer	shape	ΔE (kJ/mol)
1	C1-C2-C4-C5 -180°; C4-C6-C7-C8 179°	0.00
2	C1-C2-C4-C5 -4°; C4-C6-C7-C8 62°	9.47
3	C1-C2-C4-C5 -2°; C4-C6-C7-C8 177°	9.54
4	C1-C2-C4-C5 7°; C4-C6-C7-C8 -119°	12.79